# Molecules heated until they break, 1.5 ps at each temperature, calculated

SMILES,first breaks at (K),bonds broken,pieces
BrC1CCCC(Br)C1,4000,Br–C and 2 C–H,"C6H8Br, HBr and H"
Cc1c(C(=O)O[SiH2]C(=O)OC2CC2)cc2ccc3cccc4ccc1c2c34,4000,"C–C, C–H, C–O, C–Si, O–Si and Si–H","C18H11O2, C3H5O, HSi, CO (carbon monoxide) and H"
FC12CC(C3COC(C45CC(F)(C4)C5)COC(C45CC(F)(C4)C5)CO3)(C1)C2,3200,6 C–C and 2 C–O,"C7H9FO, C7H9F, C6H7FO and CH2O"
O=[N+]([O-])NNB[SiH]1O[SiH2]O[SiH](BNN[N+](=O)[O-])O1,2500,B–N and N–N,"B2Si3H8N3O5, H2N2 and NO2"
[N-]=[N+]=NSS[SiH2]NNS(=O)(=O)C(F)(F)F,2500,"C–S, N=N, N–S, N–Si and S–S","SiH2S, H2N2, CF3, SO2 (sulfur dioxide), N2 and NS"
N#COO/C=C/c1ccc(C2COC(c3ccc(/C=C/OOC#N)cc3)COC(c3ccc(/C=C/OOC#N)cc3)CO2)cc1,1000,3 O–O,C31H27NO7 and 2 CNO
BOSC(=O)C1CC(Cl)CC(C(C)(C)C(=O)N[SiH2]N=[N+]=[N-])C1,3200,N=N,C11H20BClN2O3SSi and N2
NC#CC12CC([SiH2]C34C5C6C7C5C3([SiH2]C35CC(C#CN)(C3)C5)C7C64)(C1)C2,4000,"13 C–C, 4 C–H and 2 C–Si","C13H17NSi2, C4H3N, C3H3, C2H2 and H"
CC(C)(C)C(F)(F)c1cc2ccc3ccc(NN)c4ccc(c1)c2c34,3200,N–N,C21H18F2N and H2N
CC(C)(C)C(=O)Sc1cc(SC(=O)C(C)(C)C)c(SC(=O)C(C)(C)C)c(SC(=O)C(C)(C)C)c1SC(=O)C(C)(C)C,3200,"3 C–C, C–H and 3 C–S","C16H20O2S5, 2 C4H9, C4H8 and 3 CO"
[SiH3]COOC=Cc1cc(C=COOC[SiH3])cc(C=COOC[SiH3])c1,1000,C–Si and 2 O–O,C13H14O4Si and 2 CH5OSi
BrC1COCCOC(Br)CO1,3200,"Br–C, C–C and 3 C–O","C2H4 (ethylene), C2H3O, CHBrO, CH2O and Br"
CSSSC1CC12CC2SSSC,3200,2 C–C and 2 S–S,C5H6S2 and 2 CH3S2
[SiH3][SiH](C=CC12CC(S)(C1)C2)C=CC12CC(S)(C1)C2,3200,C–C and C–S,C14H21SSi2 and HS
N[SiH2]NNc1cc2c(NN[SiH2]N)c(NN[SiH2]N)c(NN[SiH2]N)c(NN[SiH2]N)c2cc1NN[SiH2]N,3200,2 N–H and 2 N–N,"C10H27N14Si4, SiH6N2 and SiH5N2"
C=CNBC(F)(F)[PH]1=NP(C(F)(F)BNC=C)(C(F)(F)BNC=C)=NP(C(F)(F)BNC=C)(C(F)(F)BNC=C)=N1,3200,B–C and 4 C–P,"C5H11B2F2N5P3, 3 C3H5BF2N and CF2 (difluorocarbene)"
FC(F)(F)C12CC(C(F)(F)C3COCCOC(C(F)(F)C45CC(C(F)(F)F)(C4)C5)CO3)(C1)C2,3200,5 C–C and 2 C–O,"C10H11F5O2, C9H9F5 and CH2O"
CC(C)(C#N)/C=C/SSc1ccc2ccc3ccc(C=CC(=O)NS)c4ccc1c2c34,3200,S–S,C19H12NOS2 and C6H8NS
PS[SiH]1O[SiH2]O[SiH](SP)O1,2500,P–S,PSi3H6S2O3 and H2P
SNC1CC12CC2NS,4000,3 C–C and N–S,"C3H5NS, C2H4N and HS"